**Electron affinities of radicals, computed (isolated molecules, 298.15 K, ±0.02 eV)**

| radical | anion | electron affinity (eV) |
| --- | --- | --- |
| [CH2]S(=O)(=O)CCN=O | [CH2-]S(=O)(=O)CCN=O | 2.587 |
| [CH2]S(=O)(=O)CC(O)N=O | [CH2-]S(=O)(=O)CC(O)N=O | 2.701 |
| [CH2]S(=O)(=O)CC(N=O)C(F)(F)F | [CH2-]S(=O)(=O)CC(N=O)C(F)(F)F | 2.727 |